Conformers, calculated (isolated molecules, atoms numbered as in the SMILES, hydrogens last, ±0.1 kcal/mol)

BrCNc1cccc(Br)c1:

conformer: shape, energy above the lowest (kcal/mol)
1: Br1-C2-N3-C4 69°; C2-N3-C4-C5 9°, 0.00
2: Br1-C2-N3-C4 69°; C2-N3-C4-C5 -172°, 0.00
3: Br1-C2-N3-C4 172°; C2-N3-C4-C5 -162°, 5.73

Brc1cccc(NCCc2ccccc2)c1:

1: C5-C6-N7-C8 26°; C6-N7-C8-C9 64°; N7-C8-C9-C10 58°; C8-C9-C10-C11 85°, 0.00
2: C5-C6-N7-C8 166°; C6-N7-C8-C9 -178°; N7-C8-C9-C10 60°; C8-C9-C10-C11 74°, 0.40
3: C5-C6-N7-C8 20°; C6-N7-C8-C9 174°; N7-C8-C9-C10 -60°; C8-C9-C10-C11 106°, 0.56
4: C5-C6-N7-C8 -161°; C6-N7-C8-C9 66°; N7-C8-C9-C10 -175°; C8-C9-C10-C11 88°, 1.28
5: C5-C6-N7-C8 -165°; C6-N7-C8-C9 174°; N7-C8-C9-C10 180°; C8-C9-C10-C11 91°, 1.59

C#CCNc1cccc(-c2ccccc2)c1:

1: C2-C3-N4-C5 61°; C3-N4-C5-C6 -165°; C8-C9-C10-C11 141°, 0.00
2: C2-C3-N4-C5 62°; C3-N4-C5-C6 -164°; C8-C9-C10-C11 38°, 0.28
3: C2-C3-N4-C5 62°; C3-N4-C5-C6 19°; C8-C9-C10-C11 141°, 0.36
4: C2-C3-N4-C5 167°; C3-N4-C5-C6 -162°; C8-C9-C10-C11 40°, 0.57
5: C2-C3-N4-C5 -167°; C3-N4-C5-C6 -20°; C8-C9-C10-C11 41°, 0.65